**Vibrations (calculated, gas phase, harmonic)**

C(#CNc1nnn[nH]1)CSc1cnc2c(n1)CC2, C10H9N7S

Vibrational wavenumbers, cm⁻¹: 16, 27, 72, 78, 84, 102, 122, 161, 208, 226, 248, 269, 285, 309, 351, 388, 391, 407, 445, 493, 542, 554, 597, 677, 706, 736, 743, 755, 771, 785, 796, 798, 840, 873, 909, 918, 939, 1004, 1046, 1062, 1080, 1088, 1114, 1131, 1147, 1188, 1197, 1203, 1219, 1243, 1255, 1288, 1305, 1316, 1379, 1391, 1437, 1444, 1452, 1467, 1484, 1543, 1570, 1625, 1660, 2329, 3066, 3081, 3084, 3120, 3137, 3148, 3186, 3393, 3661
Zero-point energy: 5.279 eV
Entropy at 298.15 K (vibrations below 60 cm^-1 counted as 60): 532.1 J/(mol K)
Rotational constants (GHz): 0.510, 0.322, 0.209

C(#Cc1cc2nn[nH]c2c2ccnnc12)c1nnco1, C12H5N7O

Vibrational wavenumbers, cm⁻¹: 19, 31, 40, 107, 122, 132, 141, 210, 250, 277, 296, 379, 396, 403, 433, 469, 486, 511, 518, 545, 620, 652, 654, 665, 699, 705, 723, 755, 786, 823, 851, 854, 858, 916, 966, 974, 987, 1004, 1012, 1038, 1051, 1068, 1104, 1131, 1146, 1171, 1198, 1250, 1258, 1267, 1321, 1353, 1376, 1399, 1420, 1458, 1514, 1533, 1548, 1578, 1599, 1628, 1672, 2305, 3190, 3214, 3222, 3299, 3669
Zero-point energy: 4.479 eV
Entropy at 298.15 K (vibrations below 60 cm^-1 counted as 60): 506.5 J/(mol K)
Rotational constants (GHz): 0.706, 0.170, 0.137

C(#Cc1ccc(SCc2cn[nH]n2)nc1)c1ccccc1, C16H12N4S

Vibrational wavenumbers, cm⁻¹: 11, 18, 28, 34, 42, 59, 98, 124, 133, 173, 195, 223, 294, 325, 333, 404, 406, 407, 433, 444, 477, 521, 527, 546, 549, 608, 631, 648, 656, 701, 720, 750, 753, 756, 768, 770, 842, 856, 862, 868, 884, 933, 949, 989, 989, 990, 1006, 1016, 1028, 1038, 1048, 1098, 1128, 1146, 1165, 1174, 1176, 1181, 1198, 1206, 1256, 1262, 1280, 1308, 1312, 1341, 1353, 1357, 1389, 1424, 1442, 1477, 1495, 1502, 1533, 1564, 1575, 1619, 1634, 1650, 2277, 3089, 3154, 3179, 3184, 3192, 3193, 3200, 3206, 3209, 3212, 3294, 3686
Zero-point energy: 6.768 eV
Entropy at 298.15 K (vibrations below 60 cm^-1 counted as 60): 579.1 J/(mol K)
Rotational constants (GHz): 0.737, 0.089, 0.082